Bond lengths and angles (computed, gas phase, atoms numbered as in the SMILES, hydrogens last)

C1COCN[C@@H]2CCC[C@H]2C1

{"bond": "C1-C2", "length_angstrom": 1.520}
{"bond": "C2-O3", "length_angstrom": 1.423}
{"bond": "O3-C4", "length_angstrom": 1.405}
{"bond": "C4-N5", "length_angstrom": 1.442}
{"bond": "N5-C6", "length_angstrom": 1.454}
{"bond": "C6-C7", "length_angstrom": 1.529}
{"bond": "C7-C8", "length_angstrom": 1.540}
{"bond": "C8-C9", "length_angstrom": 1.539}
{"bond": "C9-C10", "length_angstrom": 1.531}
{"bond": "C10-C11", "length_angstrom": 1.527}
{"bond": "C11-C1", "length_angstrom": 1.528}
{"bond": "C10-C6", "length_angstrom": 1.540}

{"angle": "C2-C1-C11", "value_degrees": 113.9}
{"angle": "C1-C2-O3", "value_degrees": 108.9}
{"angle": "C2-O3-C4", "value_degrees": 114.9}
{"angle": "O3-C4-N5", "value_degrees": 111.7}
{"angle": "C4-N5-C6", "value_degrees": 115.9}
{"angle": "N5-C6-C7", "value_degrees": 110.6}
{"angle": "N5-C6-C10", "value_degrees": 115.6}
{"angle": "C7-C6-C10", "value_degrees": 103.0}
{"angle": "C6-C7-C8", "value_degrees": 106.0}
{"angle": "C7-C8-C9", "value_degrees": 105.1}
{"angle": "C8-C9-C10", "value_degrees": 105.9}
{"angle": "C9-C10-C11", "value_degrees": 111.5}
{"angle": "C9-C10-C6", "value_degrees": 101.3}
{"angle": "C11-C10-C6", "value_degrees": 117.3}

C1COCO[C@@H]2CC[C@@H]3OCC[C@@]32C1

{"bond": "C1-C2", "length_angstrom": 1.517}
{"bond": "C2-O3", "length_angstrom": 1.421}
{"bond": "O3-C4", "length_angstrom": 1.394}
{"bond": "C4-O5", "length_angstrom": 1.394}
{"bond": "O5-C6", "length_angstrom": 1.414}
{"bond": "C6-C7", "length_angstrom": 1.522}
{"bond": "C7-C8", "length_angstrom": 1.521}
{"bond": "C8-C9", "length_angstrom": 1.519}
{"bond": "C9-O10", "length_angstrom": 1.422}
{"bond": "O10-C11", "length_angstrom": 1.419}
{"bond": "C11-C12", "length_angstrom": 1.519}
{"bond": "C12-C13", "length_angstrom": 1.539}
{"bond": "C13-C14", "length_angstrom": 1.531}
{"bond": "C14-C1", "length_angstrom": 1.527}
{"bond": "C13-C6", "length_angstrom": 1.556}
{"bond": "C13-C9", "length_angstrom": 1.565}

{"angle": "C2-C1-C14", "value_degrees": 117.3}
{"angle": "C1-C2-O3", "value_degrees": 112.4}
{"angle": "C2-O3-C4", "value_degrees": 117.2}
{"angle": "O3-C4-O5", "value_degrees": 114.4}
{"angle": "C4-O5-C6", "value_degrees": 115.7}
{"angle": "O5-C6-C7", "value_degrees": 109.1}
{"angle": "O5-C6-C13", "value_degrees": 115.7}
{"angle": "C7-C6-C13", "value_degrees": 105.2}
{"angle": "C6-C7-C8", "value_degrees": 102.9}
{"angle": "C7-C8-C9", "value_degrees": 102.9}
{"angle": "C8-C9-O10", "value_degrees": 108.9}
{"angle": "C8-C9-C13", "value_degrees": 107.2}
{"angle": "O10-C9-C13", "value_degrees": 106.6}
{"angle": "C9-O10-C11", "value_degrees": 106.2}

C1COCO[C@@H]2CC[C@@H]3OCC[C@]32C1

{"bond": "C1-C2", "length_angstrom": 1.522}
{"bond": "C2-O3", "length_angstrom": 1.417}
{"bond": "O3-C4", "length_angstrom": 1.394}
{"bond": "C4-O5", "length_angstrom": 1.398}
{"bond": "O5-C6", "length_angstrom": 1.419}
{"bond": "C6-C7", "length_angstrom": 1.564}
{"bond": "C7-C8", "length_angstrom": 1.548}
{"bond": "C8-C9", "length_angstrom": 1.503}
{"bond": "C9-O10", "length_angstrom": 1.405}
{"bond": "O10-C11", "length_angstrom": 1.441}
{"bond": "C11-C12", "length_angstrom": 1.554}
{"bond": "C12-C13", "length_angstrom": 1.533}
{"bond": "C13-C14", "length_angstrom": 1.537}
{"bond": "C14-C1", "length_angstrom": 1.532}
{"bond": "C13-C6", "length_angstrom": 1.545}
{"bond": "C13-C9", "length_angstrom": 1.531}

{"angle": "C2-C1-C14", "value_degrees": 118.0}
{"angle": "C1-C2-O3", "value_degrees": 114.8}
{"angle": "C2-O3-C4", "value_degrees": 115.5}
{"angle": "O3-C4-O5", "value_degrees": 113.6}
{"angle": "C4-O5-C6", "value_degrees": 118.4}
{"angle": "O5-C6-C7", "value_degrees": 104.9}
{"angle": "O5-C6-C13", "value_degrees": 117.7}
{"angle": "C7-C6-C13", "value_degrees": 103.8}
{"angle": "C6-C7-C8", "value_degrees": 108.0}
{"angle": "C7-C8-C9", "value_degrees": 98.2}
{"angle": "C8-C9-O10", "value_degrees": 122.7}
{"angle": "C8-C9-C13", "value_degrees": 105.5}
{"angle": "O10-C9-C13", "value_degrees": 105.8}
{"angle": "C9-O10-C11", "value_degrees": 104.1}

C1COCO[C@@H]2CC[C@H]3OCC[C@]32C1

{"bond": "C1-C2", "length_angstrom": 1.521}
{"bond": "C2-O3", "length_angstrom": 1.423}
{"bond": "O3-C4", "length_angstrom": 1.394}
{"bond": "C4-O5", "length_angstrom": 1.396}
{"bond": "O5-C6", "length_angstrom": 1.430}
{"bond": "C6-C7", "length_angstrom": 1.523}
{"bond": "C7-C8", "length_angstrom": 1.527}
{"bond": "C8-C9", "length_angstrom": 1.519}
{"bond": "C9-O10", "length_angstrom": 1.426}
{"bond": "O10-C11", "length_angstrom": 1.416}
{"bond": "C11-C12", "length_angstrom": 1.519}
{"bond": "C12-C13", "length_angstrom": 1.541}
{"bond": "C13-C14", "length_angstrom": 1.529}
{"bond": "C14-C1", "length_angstrom": 1.531}
{"bond": "C13-C6", "length_angstrom": 1.543}
{"bond": "C13-C9", "length_angstrom": 1.563}

{"angle": "C2-C1-C14", "value_degrees": 117.1}
{"angle": "C1-C2-O3", "value_degrees": 113.5}
{"angle": "C2-O3-C4", "value_degrees": 113.9}
{"angle": "O3-C4-O5", "value_degrees": 113.1}
{"angle": "C4-O5-C6", "value_degrees": 113.1}
{"angle": "O5-C6-C7", "value_degrees": 108.3}
{"angle": "O5-C6-C13", "value_degrees": 109.8}
{"angle": "C7-C6-C13", "value_degrees": 104.6}
{"angle": "C6-C7-C8", "value_degrees": 102.6}
{"angle": "C7-C8-C9", "value_degrees": 102.9}
{"angle": "C8-C9-O10", "value_degrees": 108.9}
{"angle": "C8-C9-C13", "value_degrees": 106.7}
{"angle": "O10-C9-C13", "value_degrees": 106.8}
{"angle": "C9-O10-C11", "value_degrees": 106.6}

C1COO[C@@H]2CCC[C@@H]2C1

{"bond": "C1-C2", "length_angstrom": 1.515}
{"bond": "C2-O3", "length_angstrom": 1.419}
{"bond": "O3-O4", "length_angstrom": 1.454}
{"bond": "O4-C5", "length_angstrom": 1.419}
{"bond": "C5-C6", "length_angstrom": 1.527}
{"bond": "C6-C7", "length_angstrom": 1.525}
{"bond": "C7-C8", "length_angstrom": 1.527}
{"bond": "C8-C9", "length_angstrom": 1.539}
{"bond": "C9-C10", "length_angstrom": 1.524}
{"bond": "C10-C1", "length_angstrom": 1.526}
{"bond": "C9-C5", "length_angstrom": 1.555}

{"angle": "C2-C1-C10", "value_degrees": 113.9}
{"angle": "C1-C2-O3", "value_degrees": 113.6}
{"angle": "C2-O3-O4", "value_degrees": 106.7}
{"angle": "O3-O4-C5", "value_degrees": 107.0}
{"angle": "O4-C5-C6", "value_degrees": 107.1}
{"angle": "O4-C5-C9", "value_degrees": 114.5}
{"angle": "C6-C5-C9", "value_degrees": 106.2}
{"angle": "C5-C6-C7", "value_degrees": 103.6}
{"angle": "C6-C7-C8", "value_degrees": 102.3}
{"angle": "C7-C8-C9", "value_degrees": 104.8}
{"angle": "C8-C9-C10", "value_degrees": 112.1}
{"angle": "C8-C9-C5", "value_degrees": 104.8}
{"angle": "C10-C9-C5", "value_degrees": 114.7}
{"angle": "C9-C10-C1", "value_degrees": 114.6}

C1COc2n[nH]nc2C1

{"bond": "C1-C2", "length_angstrom": 1.522}
{"bond": "C2-O3", "length_angstrom": 1.437}
{"bond": "O3-C4", "length_angstrom": 1.343}
{"bond": "C4:N5", "length_angstrom": 1.324}
{"bond": "N5:N6", "length_angstrom": 1.333}
{"bond": "N6:N7", "length_angstrom": 1.323}
{"bond": "N7:C8", "length_angstrom": 1.332}
{"bond": "C8-C9", "length_angstrom": 1.488}
{"bond": "C9-C1", "length_angstrom": 1.533}
{"bond": "C8:C4", "length_angstrom": 1.401}

{"angle": "C2-C1-C9", "value_degrees": 111.1}
{"angle": "C1-C2-O3", "value_degrees": 112.7}
{"angle": "C2-O3-C4", "value_degrees": 111.0}
{"angle": "O3-C4-N5", "value_degrees": 123.3}
{"angle": "O3-C4-C8", "value_degrees": 126.4}
{"angle": "N5-C4-C8", "value_degrees": 110.3}
{"angle": "C4-N5-N6", "value_degrees": 101.7}
{"angle": "N5-N6-N7", "value_degrees": 117.2}
{"angle": "N6-N7-C8", "value_degrees": 103.1}
{"angle": "N7-C8-C9", "value_degrees": 129.1}
{"angle": "N7-C8-C4", "value_degrees": 107.8}
{"angle": "C9-C8-C4", "value_degrees": 123.1}
{"angle": "C8-C9-C1", "value_degrees": 106.2}